Computed conformers of CC(=O)[C@]1(C)C[C@]2(CSc3nnno3)N[C@@]23CCO[C@@H]31 (gas phase, atoms numbered as in the SMILES, hydrogens last, from a machine-learned potential, ±0.4 kJ/mol)

conformer,shape,energy above the lowest (kJ/mol)
1,C1-C2-C4-C5 -46°; C6-C7-C8-S9 72°; C7-C8-S9-C10 -94°; C8-S9-C10-N11 -1°; hydrogen bond N15-H···O3 2.02 Å,0.0
2,C1-C2-C4-C5 -92°; C6-C7-C8-S9 171°; C7-C8-S9-C10 -79°; C8-S9-C10-N11 -8°,1.4
3,C1-C2-C4-C5 -47°; C6-C7-C8-S9 165°; C7-C8-S9-C10 -76°; C8-S9-C10-N11 174°; hydrogen bond N15-H···O3 2.04 Å,1.9
4,C1-C2-C4-C5 -47°; C6-C7-C8-S9 -65°; C7-C8-S9-C10 174°; C8-S9-C10-N11 0°; hydrogen bond N15-H···O3 2.03 Å,3.3
5,C1-C2-C4-C5 -47°; C6-C7-C8-S9 72°; C7-C8-S9-C10 -175°; C8-S9-C10-N11 0°; hydrogen bond N15-H···O3 2.04 Å,3.4